# Computed interaction energies (isolated molecules, molecules kept rigid in the shapes that they have in contact, zero with the same shapes far apart, ±0.004 eV)

## CSCC(F)F and O, S···H

distance (Å)  energy (eV)
2.04          -0.100
2.24          -0.225
2.44          -0.253
2.64          -0.238
2.84          -0.206
3.14          -0.154
3.44          -0.110
3.94          -0.061
4.44          -0.034
5.44          -0.012
6.44          -0.005
8.44          -0.001

## C=C[C@@H](C)Cl and CS, Cl···S

distance (Å)  energy (eV)
3.48          -0.126
3.68          -0.178
3.88          -0.190
4.08          -0.182
4.28          -0.165
4.58          -0.135
4.88          -0.106
5.38          -0.069
5.88          -0.044
6.88          -0.018
7.88          -0.008
9.88          -0.002

## CN(C)[C@@H](O)S and C, N···C

distance (Å)  energy (eV)
3.25          -0.020
3.45          -0.058
3.65          -0.066
3.85          -0.063
4.05          -0.054
4.35          -0.040
4.65          -0.028
5.15          -0.016
5.65          -0.009
6.65          -0.003
7.65          -0.002
9.65          0.000

## CC(C)(O)C#N and C1CO1, H···O

distance (Å)  energy (eV)
1.47          -0.180
1.67          -0.403
1.87          -0.451
2.07          -0.425
2.27          -0.373
2.57          -0.290
2.87          -0.220
3.37          -0.139
3.87          -0.089
4.87          -0.041
5.87          -0.021
7.87          -0.008

## O=C(O)OCCl and NC=O, H···O

distance (Å)  energy (eV)
1.23          -0.161
1.43          -0.721
1.63          -0.836
1.83          -0.778
2.03          -0.665
2.33          -0.493
2.63          -0.356
3.13          -0.210
3.63          -0.129
4.63          -0.057
5.63          -0.029
7.63          -0.011

## C[C@@H](S)C(=O)O and CF, H···F

distance (Å)  energy (eV)
1.47          -0.004
1.67          -0.162
1.87          -0.194
2.07          -0.179
2.27          -0.151
2.57          -0.108
2.87          -0.076
3.37          -0.043
3.87          -0.025
4.87          -0.010
5.87          -0.004
7.87          -0.001